Bond strengths, calculated (isolated molecules, 298.15 K, machine-learned potential, ±0.6 kcal/mol)

CSc1cc2ccc(C3CC3)cc2o1

bond: radicals formed; bond dissociation enthalpy (kcal/mol)
- C-S: [CH3] (methyl radical) + [S]c1cc2ccc(C3CC3)cc2o1; 59.2
- C-S: C[S] + [c]1cc2ccc(C3CC3)cc2o1; 93.3
- C-H: [CH2]Sc1cc2ccc(C3CC3)cc2o1 + [H] (hydrogen atom); 95.9
- C-H: CSc1cc2ccc([C]3CC3)cc2o1 + [H] (hydrogen atom); 96.0
- C-H: CSc1cc2ccc(C3[CH]C3)cc2o1 + [H] (hydrogen atom); 108.0
- C-C: CSc1cc2cc[c]cc2o1 + [CH]1CC1; 112.3
- C-H: CSc1cc2c[c]c(C3CC3)cc2o1 + [H] (hydrogen atom); 112.5
- C-H: CSc1cc2[c]cc(C3CC3)cc2o1 + [H] (hydrogen atom); 113.3
- C-H: CSc1cc2ccc(C3CC3)[c]c2o1 + [H] (hydrogen atom); 115.3
- C-H: CSc1[c]c2ccc(C3CC3)cc2o1 + [H] (hydrogen atom); 120.3

CSc1cc2ccc(CN)cc2o1

- C-S: [CH3] (methyl radical) + NCc1ccc2cc([S])oc2c1; 60.1
- C-N: [CH2]c1ccc2cc(SC)oc2c1 + [NH2] (amino radical); 72.1
- C-H: CSc1cc2ccc([CH]N)cc2o1 + [H] (hydrogen atom); 80.0
- C-S: C[S] + NCc1ccc2c[c]oc2c1; 93.6
- C-C: CSc1cc2cc[c]cc2o1 + [CH2]N; 95.4
- C-H: [CH2]Sc1cc2ccc(CN)cc2o1 + [H] (hydrogen atom); 95.7
- N-H: CSc1cc2ccc(C[NH])cc2o1 + [H] (hydrogen atom); 100.2
- C-H: CSc1cc2c[c]c(CN)cc2o1 + [H] (hydrogen atom); 113.0
- C-H: CSc1cc2[c]cc(CN)cc2o1 + [H] (hydrogen atom); 113.3
- C-H: CSc1cc2ccc(CN)[c]c2o1 + [H] (hydrogen atom); 114.9
- C-H: CSc1[c]c2ccc(CN)cc2o1 + [H] (hydrogen atom); 120.4

CSc1cc2ccc(F)cc2o1

- C-S: [CH3] (methyl radical) + Fc1ccc2cc([S])oc2c1; 60.7
- C-S: C[S] + Fc1ccc2c[c]oc2c1; 94.1
- C-H: [CH2]Sc1cc2ccc(F)cc2o1 + [H] (hydrogen atom); 95.8
- C-H: CSc1cc2[c]cc(F)cc2o1 + [H] (hydrogen atom); 113.9
- C-H: CSc1cc2c[c]c(F)cc2o1 + [H] (hydrogen atom); 115.7
- C-H: CSc1cc2ccc(F)[c]c2o1 + [H] (hydrogen atom); 117.7
- C-H: CSc1[c]c2ccc(F)cc2o1 + [H] (hydrogen atom); 120.6
- C-F: CSc1cc2cc[c]cc2o1 + [F] (fluorine atom); 126.1

CSc1cc2ccc(N(C)C)cc2o1

- C-S: [CH3] (methyl radical) + CN(C)c1ccc2cc([S])oc2c1; 57.3
- C-N: C[N]c1ccc2cc(SC)oc2c1 + [CH3] (methyl radical); 67.3
- C-H: [CH2]N(C)c1ccc2cc(SC)oc2c1 + [H] (hydrogen atom); 90.0
- C-S: C[S] + CN(C)c1ccc2c[c]oc2c1; 94.1
- C-N: CSc1cc2cc[c]cc2o1 + C[N]C; 94.3
- C-H: [CH2]Sc1cc2ccc(N(C)C)cc2o1 + [H] (hydrogen atom); 95.6
- C-H: CSc1cc2c[c]c(N(C)C)cc2o1 + [H] (hydrogen atom); 111.5
- C-H: CSc1cc2[c]cc(N(C)C)cc2o1 + [H] (hydrogen atom); 113.1
- C-H: CSc1cc2ccc(N(C)C)[c]c2o1 + [H] (hydrogen atom); 114.0
- C-H: CSc1[c]c2ccc(N(C)C)cc2o1 + [H] (hydrogen atom); 120.1